Bond dissociation enthalpies of C#CC1CCCC(CCO)C(Cl)C1 (computed, isolated molecules, 298.15 K, ±0.6 kcal/mol)

bond: radicals formed; bond dissociation enthalpy (kcal/mol)
C-H: [C]#CC1CCCC(CCO)C(Cl)C1 + [H]; 132.9
C-C: [C]#C + OCCC1CCC[CH]CC1Cl; 120.6
O-H: C#CC1CCCC(CC[O])C(Cl)C1 + [H]; 106.2
C-H: C#CC1CCCC([CH]CO)C(Cl)C1 + [H]; 100.2
C-H: C#CC1CC[CH]C(CCO)C(Cl)C1 + [H]; 97.5
C-H: C#CC1[CH]C(Cl)C(CCO)CCC1 + [H]; 97.5
C-H: C#CC1[CH]CCC(CCO)C(Cl)C1 + [H]; 96.7
C-H: C#CC1C[CH]CC(CCO)C(Cl)C1 + [H]; 95.7
C-O: C#CC1CCCC(C[CH2])C(Cl)C1 + [OH]; 94.6
C-H: C#CC1CCCC(C[CH]O)C(Cl)C1 + [H]; 94.6
C-H: C#CC1CCC[C](CCO)C(Cl)C1 + [H]; 93.6
C-H: C#CC1CCCC(CCO)[C](Cl)C1 + [H]; 93.0
C-C: C#CC1CCCC([CH2])C(Cl)C1 + [CH2]O; 87.4
C-H: C#C[C]1CCCC(CCO)C(Cl)C1 + [H]; 85.7
C-C: C#CC1CCC[CH]C(Cl)C1 + [CH2]CO; 84.3
C-Cl: C#CC1C[CH]C(CCO)CCC1 + [Cl]; 83.6